Conformers, calculated (gas phase, atoms numbered as in the SMILES, hydrogens last, from a machine-learned potential, ±0.1 kcal/mol)

**CN(C)/C=C/c1cccc(Br)c1**

| conformer | shape | relative energy (kcal/mol) |
| --- | --- | --- |
| 1 | C1-N2-C4-C5 7°; C4-C5-C6-C7 161° | 0.00 |
| 2 | C1-N2-C4-C5 7°; C4-C5-C6-C7 -21° | 0.09 |

**CN(C)/C=C\c1cccc(Br)c1**

| conformer | shape | relative energy (kcal/mol) |
| --- | --- | --- |
| 1 | C1-N2-C4-C5 173°; C4-C5-C6-C7 161° | 0.00 |
| 2 | C1-N2-C4-C5 173°; C4-C5-C6-C7 -22° | 0.25 |
| 3 | C1-N2-C4-C5 -178°; C4-C5-C6-C7 -151° | 0.51 |

**Cc1ccc(/C(O)=C/C(=O)CC2CCC2)cc1**

| conformer | shape | relative energy (kcal/mol) |
| --- | --- | --- |
| 1 | C4-C5-C6-O7 -14°; C5-C6-O7-H23 180°; C6-C8-C9-O10 0°; C8-C9-C11-C12 -177°; C9-C11-C12-C13 175°; hydrogen bond O7-H···O10 1.62 Å | 0.00 |
| 2 | C4-C5-C6-O7 -7°; C5-C6-O7-H23 179°; C6-C8-C9-O10 1°; C8-C9-C11-C12 176°; C9-C11-C12-C13 -174°; hydrogen bond O7-H···O10 1.62 Å | 0.03 |
| 3 | C4-C5-C6-O7 -12°; C5-C6-O7-H23 179°; C6-C8-C9-O10 1°; C8-C9-C11-C12 -150°; C9-C11-C12-C13 69°; hydrogen bond O7-H···O10 1.61 Å | 0.08 |
| 4 | C4-C5-C6-O7 -168°; C5-C6-O7-H23 -179°; C6-C8-C9-O10 -1°; C8-C9-C11-C12 -96°; C9-C11-C12-C13 -57°; hydrogen bond O7-H···O10 1.60 Å | 0.57 |
| 5 | C4-C5-C6-O7 -165°; C5-C6-O7-H23 -180°; C6-C8-C9-O10 0°; C8-C9-C11-C12 177°; C9-C11-C12-C13 -74°; hydrogen bond O7-H···O10 1.62 Å | 0.72 |

**CC(=O)O[C@H](C=O)/C=C/c1ccc(C#N)cc1**

| conformer | shape | relative energy (kcal/mol) |
| --- | --- | --- |
| 1 | C1-C2-O4-C5 175°; C2-O4-C5-C6 -70°; O4-C5-C6-O7 -11°; O4-C5-C8-C9 -133°; C8-C9-C10-C11 13° | 0.00 |
| 2 | C1-C2-O4-C5 174°; C2-O4-C5-C6 -70°; O4-C5-C6-O7 -10°; O4-C5-C8-C9 -133°; C8-C9-C10-C11 -5° | 0.04 |
| 3 | C1-C2-O4-C5 -175°; C2-O4-C5-C6 -151°; O4-C5-C6-O7 -141°; O4-C5-C8-C9 -104°; C8-C9-C10-C11 -160° | 0.43 |
| 4 | C1-C2-O4-C5 173°; C2-O4-C5-C6 -72°; O4-C5-C6-O7 -3°; O4-C5-C8-C9 5°; C8-C9-C10-C11 -165° | 0.50 |